Calculated enthalpies of isomers (gas phase, 298.15 K):

C16H21F2N3O3 (±0.3 kcal/mol):

isomer: enthalpy above the lowest of these (kcal/mol)
COC(=O)[C@H]1NCC[C@H](F)[C@H]1C(=O)Nc1cccc(N(C)CF)c1: 0.4
COC(=O)[C@H]1NCC[C@@H](F)[C@@H]1C(=O)Nc1cccc(N(C)CF)c1: 0.4
COC(=O)[C@H]1NCC[C@H](F)[C@@H]1C(=O)Nc1cccc(N(C)CF)c1: 0.3
COC(=O)[C@H]1NCC[C@@H](F)[C@H]1C(=O)Nc1cccc(N(C)CF)c1: 0.0

C18H33N3O3 (±1 kcal/mol):

CO[C@H]1CNCC[C@H]2CN(C(=O)CC3CCCCC3)C[C@H](NO)[C@H]21: 40.4
O=C(OC[C@H](O)[C@H]1NCC[C@@H]2CNCNC[C@H]21)C1CCCCCC1: 13.3
CCC[C@H](C(=O)NC[C@H]1C[C@@H]1NC(C)=O)[C@H]1[C@@H](C)[C@H](N)C[C@@H]1OC: 5.5
COC(=O)[C@H]1CC[C@]1(CCC[C@H]1NCNC[C@H]1C(N)=O)C(C)(C)C: 0.0

C7H14S (±0.4 kcal/mol):

CC(C)(CS)C1CC1: 23.5
C=CCC(C)(C)SC: 18.4
CC[C@H]1CCCCS1: 0.0

C10H11ClO2 (±0.6 kcal/mol):

C=CC(O)(O)Cc1ccc(Cl)cc1: 19.1
O=C(CCCO)c1ccc(Cl)cc1: 13.8
CC(=O)[C@H](O)Cc1ccc(Cl)cc1: 10.4
CC(=O)O[C@H](CCl)c1ccccc1: 2.2
CC(=O)O[C@H](Cl)Cc1ccccc1: 0.6
CC(=O)O[C@H](C)c1ccc(Cl)cc1: 0.0